## Enthalpies of isomers, computed (gas phase, 298.15 K)

### C14H15N3OS (±0.8 kcal/mol)

isomer: enthalpy above the lowest of these (kcal/mol)
O=C[C@@H]1CCC[C@H](Sc2nncc3cnccc23)C1: 31.3
CCC(=O)[C@@H]1c2ncsc2N[C@H]1Cc1ccccn1: 19.2
C=CCc1ccc(SC)c2cnc(NC(C)=O)nc12: 0.0

### C11H20F2N2O (±0.7 kcal/mol)

CCO[C@@]1(CC)C[C@]2(CNC(F)F)C[C@@H]2N1: 17.9
CO[C@@]1(NCC(F)F)CC[C@@H]2CCC[C@@H]2N1: 0.0

### C15H15N (±0.3 kcal/mol)

NC/C=C\c1cccc(-c2ccccc2)c1: 1.8
NC/C=C/c1cccc(-c2ccccc2)c1: 0.0

### C6H10O3 (±0.19 kcal/mol)

CO/C(C)=C\OC(C)=O: 2.3
CO/C(C)=C/OC(C)=O: 0.0

### C5H9BrO3 (±0.4 kcal/mol)

CO[C@@H](O)CC(=O)CBr: 24.3
COC(=O)C[C@@H](Br)OC: 19.0
COC(=O)[C@@H](CO)CBr: 13.3
C[C@@H](CO)OC(=O)CBr: 12.8
CCCOC(=O)[C@@H](O)Br: 10.3
CC(=O)OC[C@@H](O)CBr: 7.7
O=C(O)[C@@H](Br)CCCO: 5.9
O=C(O)CC[C@@H](Br)CO: 0.0

### C5H4F2N2 (±0.4 kcal/mol)

FC(F)c1cccnn1: 21.4
FC(F)c1ncccn1: 1.2
FC(F)c1ccncn1: 0.0

### C6H10S (±0.3 kcal/mol)

C=C[C@@H]1C[C@@H]1SC: 28.0
C1CS[C@@H]2C[C@@H]2C1: 12.9
S[C@@H]1CC=CCC1: 0.0

### C7H10BrClN2O3 (±0.2 kcal/mol)

NC(=O)CC(=O)N[C@@]1(Cl)CO[C@H](Br)C1: 1.3
NC(=O)CC(=O)N[C@@]1(Cl)CO[C@@H](Br)C1: 0.0